Electron affinities of radicals, calculated (gas phase, 298.15 K, machine-learned potential, ±2 kJ/mol):

{"radical": "CN(C[NH])C(=O)CCO", "anion": "CN(C[NH-])C(=O)CCO", "electron_affinity_kj_per_mol": 171.2}
{"radical": "CN(CN)C(=O)[CH]CO", "anion": "CN(CN)C(=O)[CH-]CO", "electron_affinity_kj_per_mol": 190.8}
{"radical": "CN(CN)C(=O)CC[O]", "anion": "CN(CN)C(=O)CC[O-]", "electron_affinity_kj_per_mol": 228.2}